Computed conformers of C[C@@H]1CN[C@]([C@H](C(=O)c2ncc[nH]2)C(C)(C)C)(P(C)C)C1 (gas phase, atoms numbered as in the SMILES, hydrogens last, ±0.1 kcal/mol):

conformer: shape | ΔE (kcal/mol)
1: N4-C5-C6-C7 59°; C5-C6-C7-O8 -71°; C6-C7-C9-N10 0°; C5-C6-C14-C15 164°; N4-C5-P18-C19 -162°; hydrogen bond N4-H···O8 2.18 Å | 0.00
2: N4-C5-C6-C7 71°; C5-C6-C7-O8 107°; C6-C7-C9-N10 3°; C5-C6-C14-C15 158°; N4-C5-P18-C19 -162°; hydrogen bond N4-H···N10 2.09 Å | 2.12
3: N4-C5-C6-C7 57°; C5-C6-C7-O8 -69°; C6-C7-C9-N10 -1°; C5-C6-C14-C15 166°; N4-C5-P18-C19 -55°; hydrogen bond N4-H···O8 2.17 Å | 3.22
4: N4-C5-C6-C7 -152°; C5-C6-C7-O8 117°; C6-C7-C9-N10 -4°; C5-C6-C14-C15 -178°; N4-C5-P18-C19 -46° | 4.92
5: N4-C5-C6-C7 73°; C5-C6-C7-O8 105°; C6-C7-C9-N10 -159°; C5-C6-C14-C15 34°; N4-C5-P18-C19 -166°; hydrogen bond N13-H···N4 1.82 Å | 5.51